Enthalpies of isomers, computed (isolated molecules, 298.15 K):

**C13H18ClNO2S2 (±0.3 kcal/mol)**

isomer	ΔH relative to the lowest isomer listed (kcal/mol)
CNc1cccc([C@H]([C@@H]2C[C@@H](Cl)CS2)S(C)(=O)=O)c1	0.0
CNc1cccc([C@H]([C@H]2C[C@H](Cl)CS2)S(C)(=O)=O)c1	1.0
CNc1cccc([C@H]([C@H]2C[C@@H](Cl)CS2)S(C)(=O)=O)c1	1.6
CNc1cccc([C@H]([C@@H]2C[C@H](Cl)CS2)S(C)(=O)=O)c1	0.3

**C13H18O (±0.2 kcal/mol)**

isomer	ΔH relative to the lowest isomer listed (kcal/mol)
C#C[C@]12CCCC[C@@]13CCCO[C@H]3C2	11.7
C#C[C@]12CCCC[C@@]13CCCO[C@@H]3C2	55.7
C#C[C@]12CCCC[C@]13CCCO[C@H]3C2	10.7
C#C[C@]12CCCC[C@]13CCCO[C@@H]3C2	0.0

**C17H19N3O (±0.9 kcal/mol)**

isomer	ΔH relative to the lowest isomer listed (kcal/mol)
C[C@H](c1cccc(/N=C/[C@@H]2CCCO2)c1)c1ncccn1	49.7
Cc1ccc2c(n1)[C@H](NC(=O)Nc1ccccc1)CCC2	0.0
C[C@]1(C(=O)Nc2cc3ccccc3nn2)C[C@H]2CCC[C@H]21	44.2
c1cc(Cc2nnc3c(n2)CCCCC3)c2c(c1)OCC2	47.4

**C9H8F3NS (±0.2 kcal/mol)**

isomer	ΔH relative to the lowest isomer listed (kcal/mol)
FC(F)(F)c1ccc([C@H]2N[C@H]2S)cc1	1.9
FC(F)(F)c1ccc([C@H]2N[C@@H]2S)cc1	0.0

**C10H10O2 (±0.2 kcal/mol)**

isomer	ΔH relative to the lowest isomer listed (kcal/mol)
CC#C/C=C/[C@H](O)c1ccco1	0.0
CC#C/C=C\[C@H](O)c1ccco1	0.0

**C6H4N2O2 (±0.5 kcal/mol)**

isomer	ΔH relative to the lowest isomer listed (kcal/mol)
N#Cc1ccc(C(=O)O)[nH]1	0.0
CC(=O)c1coc(C#N)n1	30.0

**C11H14OS (±0.2 kcal/mol)**

isomer	ΔH relative to the lowest isomer listed (kcal/mol)
OCC/C(=C/c1cccs1)C1CC1	1.7
OCC/C(=C\c1cccs1)C1CC1	0.0

**C4H9NO3 (±0.4 kcal/mol)**

isomer	ΔH relative to the lowest isomer listed (kcal/mol)
O=CN(CO)CCO	12.4
N[C@H](CCO)C(=O)O	0.0